Deprotonation enthalpies of CC(=O)C1=CC(=O)C=CC1=O (calculated, isolated molecules, 298.15 K, ±0.5 kcal/mol)

{"ion_formed": "[CH2-]C(=O)C1=CC(=O)C=CC1=O", "atom": "C", "deprotonation_enthalpy_kcal_per_mol": 349.6}